**Reaction energies, computed (isolated molecules, 298.15 K, machine-learned potential, ±0.6 kcal/mol)**

| reaction | type | reaction enthalpy (kcal/mol) | Gibbs energy of reaction (kcal/mol) |
| --- | --- | --- | --- |
| FC(F)COCOCS + C (methane) -> CCOCOCS + FCF | exchange of groups with methane | 6.0 | 3.9 |
| FC(F)COCOCS + C (methane) -> CC(F)F + COCOCS | exchange of groups with methane | 1.6 | -0.8 |
| FC(F)COCOCS + ClCl (chlorine) -> FC(F)(Cl)COCOCS + Cl (hydrogen chloride) | chlorination of a saturated carbon | -28.9 | -27.6 |
| FC(F)COCOCS + ClCl (chlorine) -> FC(F)C(Cl)OCOCS + Cl (hydrogen chloride) | chlorination of a saturated carbon | -27.9 | -26.5 |